Proton affinities, calculated (gas phase, 298.15 K, ±2 kJ/mol)

C=Cc1c[nH]c2cc(C=O)ccc12:

ion formed	atom	proton affinity (kJ/mol)
C=Cc1c[nH]c2cc(C=[OH+])ccc12	O	892.6

C=Cc1c[nH]c2cc(CN)ccc12:

ion formed	atom	proton affinity (kJ/mol)
C=Cc1c[nH]c2cc(C[NH3+])ccc12	N	939.8

C=Cc1c[nH]c2cc(NC(C)=O)ccc12:

ion formed	atom	proton affinity (kJ/mol)
C=Cc1c[nH]c2cc(NC(C)=[OH+])ccc12	O	916.3

C=Cc1c[nH]c2cc(O)ccc12:

ion formed	atom	proton affinity (kJ/mol)
C=Cc1c[nH]c2cc([OH2+])ccc12	O	769.7

C=Cc1c[nH]c2cc(OC(C)=O)ccc12:

ion formed	atom	proton affinity (kJ/mol)
C=Cc1c[nH]c2cc(OC(C)=[OH+])ccc12	O	860.8
C=Cc1c[nH]c2cc([OH+]C(C)=O)ccc12	O	780.2

C=Cc1c[nH]c2cc(S)ccc12:

ion formed	atom	proton affinity (kJ/mol)
C=Cc1c[nH]c2cc([SH2+])ccc12	S	820.7

C=Cc1c[nH]c2cc(SC)ccc12:

ion formed	atom	proton affinity (kJ/mol)
C=Cc1c[nH]c2cc([SH+]C)ccc12	S	870.5